## Conformers, calculated (isolated molecules, atoms numbered as in the SMILES, hydrogens last, from a machine-learned potential, ±0.004 eV)

### N#CC[C@H](N)CF

| conformer | shape | ΔE (eV) |
| --- | --- | --- |
| 1 | C2-C3-C4-N5 -64°; C3-C4-N5-H11 54°; C3-C4-C6-F7 -64° | 0.000 |
| 2 | C2-C3-C4-N5 -174°; C3-C4-N5-H11 -74°; C3-C4-C6-F7 63° | 0.000 |
| 3 | C2-C3-C4-N5 62°; C3-C4-N5-H11 179°; C3-C4-C6-F7 -178° | 0.002 |
| 4 | C2-C3-C4-N5 65°; C3-C4-N5-H11 -172°; C3-C4-C6-F7 -176° | 0.054 |
| 5 | C2-C3-C4-N5 -64°; C3-C4-N5-H11 -75°; C3-C4-C6-F7 61° | 0.065 |

### NCc1cccnc1O[N+](=O)[O-]

| conformer | shape | ΔE (eV) |
| --- | --- | --- |
| 1 | H13-N1-C2-C3 66°; N1-C2-C3-C4 -116°; N7-C8-O9-N10 86°; C8-O9-N10-O11 -7° | 0.000 |
| 2 | H13-N1-C2-C3 56°; N1-C2-C3-C4 -110°; N7-C8-O9-N10 -79°; C8-O9-N10-O11 -9° | 0.008 |
| 3 | H13-N1-C2-C3 176°; N1-C2-C3-C4 -58°; N7-C8-O9-N10 98°; C8-O9-N10-O11 5° | 0.021 |
| 4 | H13-N1-C2-C3 -56°; N1-C2-C3-C4 -82°; N7-C8-O9-N10 86°; C8-O9-N10-O11 11° | 0.034 |
| 5 | H13-N1-C2-C3 67°; N1-C2-C3-C4 -100°; N7-C8-O9-N10 -77°; C8-O9-N10-O11 170° | 0.089 |

### N#CCNC(=O)NCBr

| conformer | shape | ΔE (eV) |
| --- | --- | --- |
| 1 | C2-C3-N4-C5 -87°; C3-N4-C5-O6 -12°; N4-C5-N7-C8 167°; C5-N7-C8-Br9 -83° | 0.000 |
| 2 | C2-C3-N4-C5 -79°; C3-N4-C5-O6 -7°; N4-C5-N7-C8 0°; C5-N7-C8-Br9 -74° | 0.006 |
| 3 | C2-C3-N4-C5 -173°; C3-N4-C5-O6 7°; N4-C5-N7-C8 1°; C5-N7-C8-Br9 73° | 0.009 |
| 4 | C2-C3-N4-C5 -174°; C3-N4-C5-O6 9°; N4-C5-N7-C8 -168°; C5-N7-C8-Br9 82° | 0.023 |
| 5 | C2-C3-N4-C5 -79°; C3-N4-C5-O6 -154°; N4-C5-N7-C8 172°; C5-N7-C8-Br9 -81° | 0.111 |

### N#C/C=C/C=C/CCl

| conformer | shape | ΔE (eV) |
| --- | --- | --- |
| 1 | C3-C4-C5-C6 180°; C5-C6-C7-Cl8 -117° | 0.000 |
| 2 | C3-C4-C5-C6 -180°; C5-C6-C7-Cl8 0° | 0.009 |
| 3 | C3-C4-C5-C6 -32°; C5-C6-C7-Cl8 -117° | 0.130 |

### N#C/C=C/C=C\CCl

| conformer | shape | ΔE (eV) |
| --- | --- | --- |
| 1 | C3-C4-C5-C6 -179°; C5-C6-C7-Cl8 -116° | 0.000 |
| 2 | C3-C4-C5-C6 -40°; C5-C6-C7-Cl8 99° | 0.088 |
| 3 | C3-C4-C5-C6 -42°; C5-C6-C7-Cl8 -131° | 0.134 |

### N#C/C=C\C=C/CCl

| conformer | shape | ΔE (eV) |
| --- | --- | --- |
| 1 | C3-C4-C5-C6 -178°; C5-C6-C7-Cl8 -112° | 0.000 |
| 2 | C3-C4-C5-C6 -49°; C5-C6-C7-Cl8 -129° | 0.094 |
| 3 | C3-C4-C5-C6 56°; C5-C6-C7-Cl8 -130° | 0.206 |